Calculated geometry (gas phase, Å, at the energy minimum):

**CSCS(=O)(=O)NCCc1ccccc1, C10H15NO2S2**

Rotational constants (GHz): 0.710, 0.323, 0.268

30
CSCS(=O)(=O)NCCc1ccccc1 C10H15NO2S2
C 1.926 0.206 -3.311
S 1.964 -0.547 -1.673
C 2.780 0.743 -0.733
S 1.708 2.101 -0.270
O 1.211 2.687 -1.473
O 2.429 2.871 0.692
N 0.432 1.433 0.484
C 0.651 0.722 1.743
C -0.697 0.362 2.360
C -1.500 -0.528 1.450
C -2.529 -0.009 0.666
C -3.225 -0.823 -0.224
C -2.898 -2.168 -0.340
C -1.873 -2.697 0.440
C -1.181 -1.882 1.326
H 1.362 1.133 -3.295
H 2.938 0.380 -3.668
H 1.438 -0.517 -3.961
H 3.160 0.306 0.189
H 3.611 1.185 -1.281
H -0.147 0.926 -0.177
H 1.213 1.383 2.399
H 1.231 -0.195 1.590
H -1.246 1.281 2.568
H -0.511 -0.141 3.310
H -2.785 1.039 0.753
H -4.021 -0.405 -0.824
H -3.437 -2.802 -1.029
H -1.615 -3.744 0.358
H -0.386 -2.300 1.932

**CSCS(=O)(=O)NCCl, C3H8ClNO2S2**

Rotational constants (GHz): 1.328, 0.819, 0.587

17
CSCS(=O)(=O)NCCl C3H8ClNO2S2
C -0.667 1.670 -2.248
S -0.538 1.741 -0.451
C 0.908 0.716 -0.187
S 0.559 -1.033 -0.211
O -0.048 -1.337 -1.464
O 1.727 -1.710 0.247
N -0.601 -1.285 0.924
C -0.267 -1.344 2.303
Cl -0.063 0.277 3.094
H -1.512 2.302 -2.512
H -0.843 0.654 -2.584
H 0.234 2.074 -2.706
H 1.664 0.879 -0.955
H 1.322 0.946 0.792
H -1.482 -0.852 0.683
H -1.064 -1.829 2.852
H 0.673 -1.867 2.425

**CSCS(=O)(=O)NCF, C3H8FNO2S2**

Rotational constants (GHz): 1.664, 0.966, 0.728

17
CSCS(=O)(=O)NCF C3H8FNO2S2
C 2.103 1.427 1.339
S 1.480 -0.253 1.134
C -0.285 0.053 1.117
S -0.904 0.615 -0.460
O -2.328 0.615 -0.382
O -0.170 1.779 -0.832
N -0.491 -0.550 -1.540
C -1.202 -1.777 -1.565
F -0.878 -2.592 -0.480
H 1.727 1.856 2.265
H 3.185 1.340 1.402
H 1.829 2.047 0.492
H -0.798 -0.879 1.341
H -0.570 0.815 1.841
H 0.506 -0.597 -1.696
H -2.267 -1.575 -1.514
H -0.936 -2.325 -2.463

**CSCS(=O)(=O)NCO, C3H9NO3S2**

Rotational constants (GHz): 1.646, 0.917, 0.754

18
CSCS(=O)(=O)NCO C3H9NO3S2
C 1.576 0.546 2.125
S 0.608 -0.923 1.729
C 1.169 -1.231 0.057
S 0.375 -0.246 -1.197
O 0.511 1.133 -0.820
O 0.857 -0.716 -2.457
N -1.202 -0.659 -1.087
C -2.124 0.286 -0.467
O -2.382 1.420 -1.245
H 1.313 0.814 3.145
H 2.639 0.322 2.079
H 1.328 1.362 1.453
H 0.963 -2.268 -0.196
H 2.237 -1.039 -0.049
H -1.516 -1.046 -1.967
H -1.713 0.541 0.507
H -3.071 -0.229 -0.339
H -1.567 1.933 -1.270

**CSCS(=O)(=O)NCOC(C)=O, C5H11NO4S2**

Rotational constants (GHz): 0.943, 0.622, 0.448

23
CSCS(=O)(=O)NCOC(C)=O C5H11NO4S2
C 0.574 2.962 1.227
S -0.438 1.545 0.758
C -0.000 1.374 -0.969
S 1.562 0.555 -1.260
O 2.578 1.291 -0.583
O 1.620 0.302 -2.663
N 1.480 -0.893 -0.513
C 0.600 -1.910 -0.996
O -0.772 -1.710 -0.602
C -1.003 -1.939 0.714
C -2.433 -1.685 1.069
O -0.136 -2.285 1.474
H 0.285 3.838 0.651
H 1.627 2.742 1.088
H 0.367 3.143 2.279
H 0.072 2.340 -1.468
H -0.764 0.771 -1.455
H 1.590 -0.848 0.491
H 0.594 -1.891 -2.079
H 0.934 -2.870 -0.616
H -2.628 -0.616 0.992
H -3.092 -2.199 0.374
H -2.614 -2.015 2.085

**CSCS(=O)(=O)NCS, C3H9NO2S3**

Rotational constants (GHz): 1.486, 0.677, 0.566

18
CSCS(=O)(=O)NCS C3H9NO2S3
C 0.190 2.716 -0.046
S 1.028 1.506 0.997
C 1.665 0.395 -0.255
S 0.487 -0.795 -0.861
O 1.199 -1.679 -1.728
O -0.665 -0.075 -1.314
N 0.092 -1.656 0.476
C -1.189 -1.425 1.124
S -2.600 -2.301 0.393
H -0.602 2.246 -0.619
H 0.904 3.202 -0.707
H -0.230 3.457 0.630
H 2.015 0.940 -1.133
H 2.488 -0.175 0.168
H 0.326 -2.629 0.331
H -1.122 -1.779 2.149
H -1.376 -0.358 1.138
H -2.610 -1.592 -0.742